Electron affinities of radicals (computed, gas phase, 298.15 K, ±2 kJ/mol):

| radical | anion | electron affinity (kJ/mol) |
| --- | --- | --- |
| [O]C(=O)c1oncc1C(=O)c1cnccc1C#CC1CCCC1 | O=C(c1cnccc1C#CC1CCCC1)c1cnoc1C(=O)[O-] | 442 |
| [S]c1cncc(C2CC2)c1 | [S-]c1cncc(C2CC2)c1 | 249 |
| [CH2]C(=O)CCN(C=O)C[Si](C)(C)C | [CH2-]C(=O)CCN(C=O)C[Si](C)(C)C | 240 |
| CC(=O)[CH]CN(C=O)C[Si](C)(C)C | CC(=O)[CH-]CN(C=O)C[Si](C)(C)C | 238 |
| COC(=O)[C]1CC(OC(C)=O)OC1=O | COC(=O)[C-]1CC(OC(C)=O)OC1=O | 289 |
| [CH2]C(=O)OC1CC(C(=O)OC)C(=O)O1 | [CH2-]C(=O)OC1CC(C(=O)OC)C(=O)O1 | 232 |